Enthalpies of homolysis (calculated, isolated molecules, 298.15 K, ±0.5 kcal/mol)

CC(C)CC(Cl)CC[N+](=O)[O-]:

bond	radicals formed	enthalpy of homolysis (kcal/mol)
C-C	[CH3] + C[CH]CC(Cl)CC[N+](=O)[O-]	88.2
C-C	C[CH]C + [CH2]C(Cl)CC[N+](=O)[O-]	88.3
C-C	[CH2]C(C)C + O=[N+]([O-])CC[CH]Cl	89.3
C-Cl	CC(C)C[CH]CC[N+](=O)[O-] + [Cl]	85.6
C-C	CC(C)C[CH]Cl + [CH2]C[N+](=O)[O-]	89.5
C-C	[CH2]C(Cl)CC(C)C + [CH2][N+](=O)[O-]	90.9
C-H	[CH2]C(C)CC(Cl)CC[N+](=O)[O-] + [H]	101.9
C-H	C[C](C)CC(Cl)CC[N+](=O)[O-] + [H]	97.0
C-H	CC(C)[CH]C(Cl)CC[N+](=O)[O-] + [H]	99.2
C-H	CC(C)C[C](Cl)CC[N+](=O)[O-] + [H]	95.8
C-H	CC(C)CC(Cl)[CH]C[N+](=O)[O-] + [H]	99.8
C-H	CC(C)CC(Cl)C[CH][N+](=O)[O-] + [H]	97.0
C-N	[CH2]CC(Cl)CC(C)C + O=[N+][O-]	62.6

COC(N)C(=O)NCOC(C)=O:

bond	radicals formed	enthalpy of homolysis (kcal/mol)
C-O	[CH3] + CC(=O)OCNC(=O)C(N)[O]	82.8
C-O	C[O] + CC(=O)OCNC(=O)[CH]N	75.5
C-N	CO[CH]C(=O)NCOC(C)=O + [NH2]	79.7
C-C	CO[CH]N + CC(=O)OCN[C]=O	83.7
C-N	COC(N)[C]=O + CC(=O)OC[NH]	100.6
C-N	COC(N)C([NH])=O + [CH2]OC(C)=O	101.4
C-O	[CH2]NC(=O)C(N)OC + CC([O])=O	84.9
C-O	COC(N)C(=O)NC[O] + C[C]=O	100.3
C-C	COC(N)C(=O)NCO[C]=O + [CH3]	94.7
C-H	[CH2]OC(N)C(=O)NCOC(C)=O + [H]	97.5
C-H	CO[C](N)C(=O)NCOC(C)=O + [H]	83.3
N-H	COC([NH])C(=O)NCOC(C)=O + [H]	101.8
N-H	COC(N)C(=O)[N]COC(C)=O + [H]	112.0
C-H	COC(N)C(=O)N[CH]OC(C)=O + [H]	98.0
C-H	[CH2]C(=O)OCNC(=O)C(N)OC + [H]	99.8